# Computed geometry of C[S@@](=O)C[C@@H](O)[C@@H](O)c1ccc(F)cc1, C10H13FO3S (isolated molecules, Å, at the energy minimum)

28
C[S@@](=O)C[C@@H](O)[C@@H](O)c1ccc(F)cc1 C10H13FO3S
C -3.3684 -1.9406 -0.3584
S -1.6813 -2.4936 -0.1278
O -1.3820 -3.4287 -1.2551
C -0.8829 -0.9347 -0.5488
C 0.5975 -1.1887 -0.8139
O 0.7830 -1.9170 -2.0101
C 1.3730 0.1162 -1.0190
O 0.8843 0.7778 -2.1658
C 1.2784 1.0272 0.1730
C 1.9380 0.6828 1.3527
C 1.8303 1.4739 2.4895
C 1.0560 2.6184 2.4219
F 0.9471 3.3917 3.5151
C 0.3988 2.9966 1.2668
C 0.5140 2.1902 0.1385
H -4.0173 -2.7858 -0.1455
H -3.4878 -1.6205 -1.3915
H -3.5732 -1.1260 0.3343
H -1.0239 -0.2637 0.3003
H -1.3568 -0.5207 -1.4392
H 1.0354 -1.7201 0.0402
H 0.1479 -2.6522 -2.0046
H 2.4193 -0.1710 -1.1705
H 0.8465 0.1030 -2.8526
H 2.5528 -0.2075 1.3856
H 2.3379 1.2221 3.4085
H -0.1848 3.9050 1.2562
H 0.0182 2.4659 -0.7798

Rotational constants (GHz): 0.905, 0.274, 0.242